# Vibrations (computed, isolated molecules, harmonic)

## F[C@H]1S[C@H]2CCC[C@H]12, C6H9FS

Frequencies (harmonic, cm-1): 117, 140, 241, 271, 351, 459, 472, 500, 632, 718, 752, 796, 867, 897, 953, 984, 1005, 1032, 1110, 1120, 1146, 1150, 1194, 1201, 1245, 1261, 1264, 1298, 1316, 1322, 1356, 1381, 1435, 1492, 1507, 1519, 3030, 3043, 3063, 3070, 3078, 3095, 3111, 3125, 3136
Zero-point energy: 3.859 eV
Entropy at 298.15 K (vibrations below 60 cm^-1 counted as 60): 352.8 J/(mol K)
Rotational constants (GHz): 2.957, 1.415, 1.032

## F[C@H]1S[C@H]2CCC[C@@H]12, C6H9FS

Frequencies (harmonic, cm-1): 76, 203, 279, 338, 355, 455, 520, 608, 670, 740, 805, 836, 873, 889, 911, 934, 978, 1021, 1061, 1082, 1093, 1135, 1178, 1199, 1239, 1259, 1283, 1304, 1325, 1334, 1355, 1360, 1375, 1482, 1491, 1508, 3033, 3050, 3067, 3092, 3104, 3113, 3118, 3122, 3126
Zero-point energy: 3.867 eV
Entropy at 298.15 K (vibrations below 60 cm^-1 counted as 60): 347.5 J/(mol K)
Rotational constants (GHz): 2.436, 1.915, 1.386

## F[C@H]1S[C@@H]2CCC[C@@H]12, C6H9FS

Frequencies (harmonic, cm-1): 122, 151, 203, 337, 346, 380, 479, 598, 660, 739, 748, 800, 854, 872, 922, 969, 995, 1022, 1087, 1115, 1139, 1157, 1184, 1225, 1244, 1252, 1265, 1300, 1320, 1321, 1360, 1383, 1401, 1492, 1508, 1520, 3037, 3062, 3067, 3072, 3078, 3112, 3126, 3130, 3137
Zero-point energy: 3.861 eV
Entropy at 298.15 K (vibrations below 60 cm^-1 counted as 60): 351.5 J/(mol K)
Rotational constants (GHz): 2.883, 1.515, 1.112

## F[C@H]1SC[C@@H]2CCCCCN[C@@H]21, C9H16FNS

Frequencies (harmonic, cm-1): 84, 92, 127, 143, 185, 209, 269, 306, 333, 352, 365, 438, 458, 500, 525, 573, 642, 706, 729, 764, 778, 813, 864, 884, 895, 930, 959, 990, 1003, 1027, 1038, 1058, 1082, 1109, 1128, 1148, 1177, 1182, 1204, 1235, 1252, 1257, 1283, 1287, 1302, 1320, 1332, 1347, 1370, 1376, 1383, 1388, 1399, 1404, 1410, 1478, 1488, 1492, 1496, 1501, 1506, 1516, 2950, 3015, 3025, 3032, 3033, 3045, 3058, 3066, 3071, 3072, 3076, 3085, 3096, 3101, 3130, 3539
Zero-point energy: 6.713 eV
Entropy at 298.15 K (vibrations below 60 cm^-1 counted as 60): 433.3 J/(mol K)
Rotational constants (GHz): 1.367, 0.593, 0.519

## F[C@H]1c2cc(Nc3ccon3)ccc2[C@H]1Br, C11H8BrFN2O

Frequencies (harmonic, cm-1): 23, 45, 58, 88, 108, 141, 172, 235, 282, 315, 326, 367, 378, 399, 454, 511, 573, 580, 618, 637, 698, 698, 744, 760, 783, 821, 835, 876, 885, 908, 914, 921, 937, 959, 967, 1032, 1080, 1089, 1141, 1167, 1170, 1192, 1205, 1221, 1248, 1277, 1289, 1313, 1358, 1372, 1418, 1479, 1514, 1529, 1600, 1641, 1649, 1662, 3082, 3124, 3162, 3206, 3243, 3265, 3285, 3659
Zero-point energy: 4.692 eV
Entropy at 298.15 K (vibrations below 60 cm^-1 counted as 60): 493.3 J/(mol K)
Rotational constants (GHz): 1.229, 0.158, 0.145

## F[C@H]1c2cc(Nc3ccon3)ccc2[C@@H]1Br, C11H8BrFN2O

Frequencies (harmonic, cm-1): 23, 45, 64, 83, 110, 138, 200, 220, 274, 313, 324, 354, 372, 381, 422, 517, 554, 580, 615, 643, 690, 698, 753, 760, 789, 825, 844, 867, 886, 910, 914, 935, 959, 967, 999, 1032, 1059, 1083, 1110, 1159, 1170, 1188, 1207, 1212, 1236, 1276, 1287, 1311, 1358, 1369, 1418, 1477, 1514, 1529, 1601, 1641, 1650, 1662, 3107, 3138, 3162, 3207, 3244, 3266, 3286, 3658
Zero-point energy: 4.689 eV
Entropy at 298.15 K (vibrations below 60 cm^-1 counted as 60): 494.3 J/(mol K)
Rotational constants (GHz): 1.138, 0.154, 0.142